Reaction enthalpies from bond strengths (calculated, gas phase, 298.15 K, bond dissociation enthalpies in kJ/mol, from a machine-learned potential, ±2 kJ/mol)

OCCc1cnsn1 + O (water) → OCCO (ethylene glycol) + c1cnsn1: ΔH 71 kJ/mol
  broken: C-C in OCCc1cnsn1 449, O-H in O (water) 496
  formed: C-O in OCCO (ethylene glycol) 400, C-H in c1cnsn1 474